Computed vibrations (gas phase, harmonic)

N#Cc1c(SC(=O)CCl)cccc1[C@@H](O)[C@@H]1CC[C@H]2OCO[C@H]12, C16H16ClNO4S:

Frequencies (harmonic, cm-1): 20, 29, 34, 44, 53, 69, 81, 96, 111, 116, 132, 145, 167, 189, 234, 240, 251, 263, 309, 353, 369, 394, 410, 414, 429, 483, 497, 519, 527, 557, 570, 578, 593, 606, 624, 633, 698, 709, 730, 770, 792, 796, 818, 824, 880, 902, 909, 923, 932, 948, 952, 976, 1009, 1031, 1043, 1062, 1084, 1107, 1124, 1138, 1148, 1161, 1178, 1184, 1195, 1197, 1206, 1223, 1226, 1230, 1243, 1283, 1286, 1292, 1302, 1314, 1326, 1331, 1360, 1375, 1402, 1408, 1418, 1443, 1452, 1454, 1469, 1493, 1496, 1517, 1548, 1612, 1632, 1749, 2274, 3003, 3013, 3019, 3045, 3062, 3070, 3092, 3095, 3110, 3122, 3136, 3165, 3193, 3209, 3225, 3750
Zero-point energy: 188.7 kcal/mol
Entropy at 298.15 K (vibrations below 60 cm^-1 counted as 60): 644.1 J/(mol K)
Rotational constants (GHz): 0.497, 0.110, 0.102

O=CC[C@@H](Br)Cc1ccccc1, C10H11BrO:

Frequencies (harmonic, cm-1): 24, 64, 80, 98, 149, 173, 204, 235, 271, 382, 415, 431, 492, 544, 618, 629, 714, 729, 753, 769, 818, 866, 890, 933, 938, 965, 993, 1008, 1019, 1050, 1058, 1101, 1131, 1173, 1190, 1202, 1216, 1237, 1242, 1331, 1334, 1360, 1369, 1400, 1419, 1452, 1484, 1491, 1534, 1631, 1654, 1777, 2936, 3040, 3058, 3080, 3108, 3125, 3169, 3182, 3191, 3199, 3208
Zero-point energy: 116.3 kcal/mol
Entropy at 298.15 K (vibrations below 60 cm^-1 counted as 60): 454.6 J/(mol K)
Rotational constants (GHz): 0.852, 0.525, 0.360

NC(=O)/C=N/OC(=O)CC(F)F, C5H6F2N2O3:

Frequencies (harmonic, cm-1): 19, 33, 62, 69, 99, 118, 161, 240, 275, 287, 295, 368, 416, 494, 540, 563, 588, 592, 609, 738, 761, 907, 912, 963, 974, 999, 1074, 1106, 1113, 1148, 1186, 1251, 1302, 1343, 1406, 1416, 1449, 1462, 1619, 1668, 1774, 1850, 3079, 3131, 3148, 3176, 3599, 3743
Zero-point energy: 77.4 kcal/mol
Entropy at 298.15 K (vibrations below 60 cm^-1 counted as 60): 470.7 J/(mol K)
Rotational constants (GHz): 3.334, 0.294, 0.285

NC(=O)/C=N\OC(=O)CC(F)F, C5H6F2N2O3:

Frequencies (harmonic, cm-1): 26, 36, 60, 90, 100, 129, 174, 218, 332, 347, 366, 376, 433, 529, 537, 560, 581, 601, 632, 748, 752, 856, 907, 941, 944, 984, 1085, 1101, 1125, 1155, 1202, 1246, 1317, 1351, 1402, 1404, 1443, 1454, 1616, 1673, 1757, 1846, 3089, 3130, 3147, 3202, 3600, 3743
Zero-point energy: 77.7 kcal/mol
Entropy at 298.15 K (vibrations below 60 cm^-1 counted as 60): 463.1 J/(mol K)
Rotational constants (GHz): 2.662, 0.352, 0.323

C=Cc1ccnc(-c2ccc(OC)cc2)n1, C13H12N2O:

Frequencies (harmonic, cm-1): 29, 56, 88, 92, 105, 173, 187, 198, 256, 266, 300, 334, 424, 426, 437, 465, 501, 511, 572, 593, 602, 645, 717, 722, 764, 810, 812, 831, 855, 870, 884, 968, 977, 995, 1003, 1004, 1013, 1029, 1056, 1081, 1110, 1126, 1139, 1183, 1190, 1213, 1221, 1243, 1289, 1318, 1329, 1334, 1348, 1429, 1443, 1448, 1480, 1482, 1507, 1517, 1558, 1593, 1611, 1633, 1659, 1686, 3023, 3093, 3159, 3159, 3171, 3175, 3200, 3210, 3210, 3219, 3225, 3259
Zero-point energy: 139.9 kcal/mol
Entropy at 298.15 K (vibrations below 60 cm^-1 counted as 60): 488.6 J/(mol K)
Rotational constants (GHz): 1.409, 0.252, 0.214

CC(C)(CC(=O)Nc1ccccc1)c1nc(C(=O)O)ns1, C14H15N3O3S:

Frequencies (harmonic, cm-1): 13, 28, 44, 50, 67, 83, 89, 119, 167, 187, 202, 213, 236, 254, 270, 282, 304, 312, 353, 382, 387, 415, 421, 437, 502, 519, 548, 580, 600, 620, 627, 639, 679, 688, 693, 709, 744, 766, 769, 812, 850, 858, 874, 882, 928, 936, 963, 964, 980, 991, 1003, 1004, 1017, 1040, 1051, 1085, 1111, 1139, 1173, 1198, 1203, 1205, 1250, 1263, 1281, 1306, 1331, 1336, 1358, 1370, 1403, 1417, 1431, 1460, 1476, 1482, 1489, 1497, 1503, 1512, 1527, 1536, 1583, 1650, 1653, 1744, 1846, 3030, 3035, 3063, 3108, 3116, 3120, 3127, 3140, 3165, 3185, 3195, 3209, 3251, 3589, 3712
Zero-point energy: 175.9 kcal/mol
Entropy at 298.15 K (vibrations below 60 cm^-1 counted as 60): 597.1 J/(mol K)
Rotational constants (GHz): 0.350, 0.260, 0.179